## Computed conformers (gas phase, atoms numbered as in the SMILES, hydrogens last, from a machine-learned potential, ±0.004 eV)

### O=S(=O)(c1oncc1F)[C@@H]1CC[C@@H]2[C@@H]1CSC[C@H]2O

conformer: shape | ΔE (eV)
- 1: O1-S2-C4-O5 -155°; O1-S2-C10-C11 -169°; C17-C18-O19-H33 -61°; C12 on C13 equatorial; C10 on C14 equatorial; O19 on C18 equatorial | 0.000
- 2: O1-S2-C4-O5 -59°; O1-S2-C10-C11 -59°; C17-C18-O19-H33 -63°; C12 on C13 equatorial; C10 on C14 equatorial; O19 on C18 equatorial | 0.007
- 3: O1-S2-C4-O5 -27°; O1-S2-C10-C11 175°; C17-C18-O19-H33 -62°; C12 on C13 equatorial; C10 on C14 equatorial; O19 on C18 equatorial | 0.008
- 4: O1-S2-C4-O5 -58°; O1-S2-C10-C11 -59°; C17-C18-O19-H33 66°; C12 on C13 equatorial; C10 on C14 equatorial; O19 on C18 equatorial | 0.013
- 5: O1-S2-C4-O5 134°; O1-S2-C10-C11 -60°; C17-C18-O19-H33 -63°; C12 on C13 equatorial; C10 on C14 equatorial; O19 on C18 equatorial | 0.039

### O=S(=O)(c1oncc1F)[C@@H]1CC[C@H]2[C@@H]1CSC[C@@H]2O

- 1: O1-S2-C4-O5 177°; O1-S2-C10-C11 43°; C17-C18-O19-H33 -45°; C12 on C13 axial; C10 on C14 equatorial; O19 on C18 axial | 0.000
- 2: O1-S2-C4-O5 -48°; O1-S2-C10-C11 -72°; C17-C18-O19-H33 -45°; C12 on C13 axial; C10 on C14 equatorial; O19 on C18 axial | 0.003
- 3: O1-S2-C4-O5 -37°; O1-S2-C10-C11 45°; C17-C18-O19-H33 -46°; C12 on C13 axial; C10 on C14 equatorial; O19 on C18 axial | 0.013
- 4: O1-S2-C4-O5 38°; O1-S2-C10-C11 -61°; C17-C18-O19-H33 -46°; C12 on C13 axial; C10 on C14 equatorial; O19 on C18 axial | 0.056
- 5: O1-S2-C4-O5 -18°; O1-S2-C10-C11 165°; C17-C18-O19-H33 -46°; C12 on C13 axial; C10 on C14 equatorial; O19 on C18 axial | 0.068

### O=S(=O)(c1oncc1F)[C@@H]1CC[C@H]2[C@@H]1CSC[C@H]2O

- 1: O1-S2-C4-O5 176°; O1-S2-C10-C11 44°; C17-C18-O19-H33 -64°; C12 on C13 axial; C10 on C14 equatorial; O19 on C18 equatorial | 0.000
- 2: O1-S2-C4-O5 -47°; O1-S2-C10-C11 -73°; C17-C18-O19-H33 -64°; C12 on C13 axial; C10 on C14 equatorial; O19 on C18 equatorial | 0.004
- 3: O1-S2-C4-O5 165°; O1-S2-C10-C11 -72°; C17-C18-O19-H33 -64°; C12 on C13 axial; C10 on C14 equatorial; O19 on C18 equatorial | 0.017
- 4: O1-S2-C4-O5 -38°; O1-S2-C10-C11 44°; C17-C18-O19-H33 -64°; C12 on C13 axial; C10 on C14 equatorial; O19 on C18 equatorial | 0.018
- 5: O1-S2-C4-O5 -39°; O1-S2-C10-C11 44°; C17-C18-O19-H33 63°; C12 on C13 axial; C10 on C14 equatorial; O19 on C18 equatorial | 0.047

### COCSSCCN

- 1: C1-O2-C3-S4 -70°; O2-C3-S4-S5 -72°; C3-S4-S5-C6 83°; S4-S5-C6-C7 64°; S5-C6-C7-N8 61° | 0.000
- 2: C1-O2-C3-S4 69°; O2-C3-S4-S5 69°; C3-S4-S5-C6 -84°; S4-S5-C6-C7 -67°; S5-C6-C7-N8 177° | 0.036
- 3: C1-O2-C3-S4 -67°; O2-C3-S4-S5 -69°; C3-S4-S5-C6 81°; S4-S5-C6-C7 78°; S5-C6-C7-N8 -77° | 0.041
- 4: C1-O2-C3-S4 -70°; O2-C3-S4-S5 -70°; C3-S4-S5-C6 84°; S4-S5-C6-C7 164°; S5-C6-C7-N8 -67° | 0.065
- 5: C1-O2-C3-S4 179°; O2-C3-S4-S5 -74°; C3-S4-S5-C6 85°; S4-S5-C6-C7 67°; S5-C6-C7-N8 61° | 0.077

19
COCSSCCN conformer 1, 0.000 eV
C -2.5909 0.1324 -0.1132
O -1.8831 -0.4337 -1.1998
C -1.4505 -1.7367 -0.9499
S -0.1218 -1.8820 0.2876
S 1.4771 -1.1515 -0.7393
C 1.3070 0.6484 -0.5465
C 1.4445 1.1313 0.8921
N 2.7173 0.8611 1.5388
H -2.9193 1.1170 -0.4304
H -1.9527 0.2250 0.7679
H -3.4620 -0.4775 0.1410
H -1.0774 -2.1354 -1.8886
H -2.2637 -2.3626 -0.5638
H 2.1141 1.0495 -1.1651
H 0.3556 0.9474 -0.9838
H 1.2726 2.2091 0.9064
H 0.6536 0.6786 1.4915
H 3.4711 1.3124 1.0373
H 2.9084 -0.1328 1.5176

19
COCSSCCN conformer 2, 0.036 eV
C 0.3564 -1.0230 2.1212
O -0.7886 -1.5009 1.4406
C -1.9044 -0.6807 1.5980
S -1.7979 0.9400 0.7708
S -1.8841 0.4009 -1.1900
C -0.1594 -0.0125 -1.5696
C 0.7652 1.1885 -1.5306
N 2.1387 0.7504 -1.7707
H 1.1379 -1.7623 1.9785
H 0.1510 -0.9096 3.1894
H 0.6849 -0.0634 1.7172
H -2.0840 -0.4404 2.6529
H -2.7536 -1.2138 1.1811
H 0.1789 -0.7892 -0.8882
H -0.2042 -0.4358 -2.5763
H 0.4039 1.9417 -2.2385
H 0.7212 1.6317 -0.5356
H 2.7834 1.5132 -1.6158
H 2.2549 0.4653 -2.7345

19
COCSSCCN conformer 3, 0.041 eV
C 1.1902 -1.9207 -0.5118
O 0.0798 -2.1362 0.3444
C -1.1415 -2.1200 -0.3223
S -1.6317 -0.5039 -1.0082
S -2.0091 0.5737 0.6792
C -0.3829 1.1220 1.2845
C 0.2288 2.2953 0.5441
N 0.7890 1.8785 -0.7386
H 2.0799 -2.0771 0.0901
H 1.1931 -0.9039 -0.9073
H 1.1812 -2.6366 -1.3387
H -1.9014 -2.4226 0.3924
H -1.1392 -2.7926 -1.1889
H -0.6020 1.4100 2.3148
H 0.2861 0.2646 1.3025
H -0.5224 3.0889 0.4619
H 1.0489 2.6820 1.1525
H 1.1977 2.6740 -1.2105
H 0.0555 1.5249 -1.3400

19
COCSSCCN conformer 4, 0.065 eV
C 1.7808 -2.0050 -1.1148
O 1.6937 -1.6295 0.2464
C 0.6784 -2.2952 0.9320
S -1.0147 -1.8036 0.4728
S -1.1218 0.0677 1.2562
C -0.3707 1.1039 -0.0371
C -0.7269 2.5649 0.2306
N -2.1300 2.9191 0.0795
H 2.6314 -1.4771 -1.5339
H 0.8748 -1.7317 -1.6586
H 1.9403 -3.0829 -1.2079
H 0.8113 -2.0803 1.9880
H 0.7118 -3.3768 0.7542
H 0.7070 0.9493 -0.0213
H -0.7675 0.7798 -0.9992
H -0.4129 2.8364 1.2399
H -0.1433 3.1844 -0.4512
H -2.7027 2.3496 0.6889
H -2.4387 2.7269 -0.8646